Relaxed molecules, calculated positions (Å). Atoms in the order of the SMILES, hydrogens last

20
C5H8F3NO2S
C 1.029 -2.290 -0.338
S 2.324 -1.301 -1.090
O 1.993 -1.188 -2.530
C 1.873 0.292 -0.328
C 0.439 0.647 -0.573
N -0.158 0.767 -1.680
O -0.224 0.788 0.601
C -1.601 1.084 0.464
C -2.176 1.116 1.856
F -1.604 2.050 2.615
F -2.032 -0.055 2.481
F -3.483 1.385 1.788
H 1.176 -3.306 -0.696
H 0.062 -1.916 -0.667
H 1.124 -2.255 0.746
H 2.539 1.010 -0.806
H 2.098 0.238 0.735
H 0.482 0.565 -2.445
H -2.113 0.322 -0.120
H -1.751 2.051 -0.012

SMILES: C[S@@](=O)CC(=N)OCC(F)(F)F

---

17
C6H7NO2S
O -0.982 -2.007 -1.789
C -0.996 -0.627 -1.491
C 0.274 -0.175 -0.811
N 1.422 -0.235 -1.387
O 1.299 -0.748 -2.693
C 0.256 0.363 0.542
C -0.794 0.388 1.429
C -0.452 0.981 2.671
C 0.849 1.396 2.702
S 1.667 1.071 1.236
H -0.237 -2.149 -2.380
H -1.852 -0.457 -0.847
H -1.126 -0.025 -2.395
H 2.207 -0.732 -3.004
H -1.770 -0.015 1.208
H -1.136 1.092 3.497
H 1.370 1.877 3.513

SMILES: OC/C(=N\O)c1cccs1